# Bonds broken and formed (computed, gas phase, 298.15 K, bond dissociation enthalpies in kJ/mol, ±1.8 kJ/mol)

CCSCCO + C -> CCSCC + CO; broken C-C in CCSCCO 335.9, C-H in C 438.0; formed C-C in CCSCC 341.8, C-H in CO 401.6; ΔH 773.9 - 743.4 = 30.5 kJ/mol